## Computed bond strengths (isolated molecules, 298.15 K, some bonds left out, ±0.5 kcal/mol)

### C#CC(O)C(=O)OCC#N

| bond | radicals formed | bond dissociation enthalpy (kcal/mol) |
| --- | --- | --- |
| C-H | C#C[C](O)C(=O)OCC#N + hydrogen atom, [H] | 75.1 |
| C-C | C#C[CH]O + N#CCO[C]=O | 76.5 |
| C-O | C#C[CH]C(=O)OCC#N + hydroxyl radical, [OH] | 77.5 |
| C-H | C#CC(O)C(=O)O[CH]C#N + hydrogen atom, [H] | 91.3 |
| C-O | C#CC(O)[C]=O + N#CC[O] | 100.4 |
| C-C | [C]#C + N#CCOC(=O)[CH]O | 104.5 |
| O-H | C#CC([O])C(=O)OCC#N + hydrogen atom, [H] | 111.4 |
| C-C | C#CC(O)C(=O)O[CH2] + [C]#N | 113.7 |
| C-H | [C]#CC(O)C(=O)OCC#N + hydrogen atom, [H] | 133.7 |

### C#CC(O)C(=O)OCC(=O)OC

| bond | radicals formed | bond dissociation enthalpy (kcal/mol) |
| --- | --- | --- |
| C-H | C#C[C](O)C(=O)OCC(=O)OC + hydrogen atom, [H] | 75.6 |
| C-C | C#C[CH]O + COC(=O)CO[C]=O | 76.9 |
| C-O | C#C[CH]C(=O)OCC(=O)OC + hydroxyl radical, [OH] | 78.5 |
| C-O | C#CC(O)C(=O)OCC([O])=O + methyl radical, [CH3] | 90.6 |
| C-C | C#CC(O)C(=O)O[CH2] + CO[C]=O | 91.3 |
| C-H | C#CC(O)C(=O)O[CH]C(=O)OC + hydrogen atom, [H] | 94.5 |
| C-O | C#CC(O)C(=O)OC[C]=O + methoxy radical, C[O] | 100.9 |
| C-O | C#CC(O)[C]=O + COC(=O)C[O] | 102.9 |
| C-C | [C]#C + COC(=O)COC(=O)[CH]O | 105.2 |
| O-H | C#CC([O])C(=O)OCC(=O)OC + hydrogen atom, [H] | 111.0 |
| C-H | [C]#CC(O)C(=O)OCC(=O)OC + hydrogen atom, [H] | 134.0 |

### C#CC(O)C(=O)OCC(C)C

| bond | radicals formed | bond dissociation enthalpy (kcal/mol) |
| --- | --- | --- |
| C-C | C#C[CH]O + CC(C)CO[C]=O | 76.1 |
| C-H | C#C[C](O)C(=O)OCC(C)C + hydrogen atom, [H] | 76.6 |
| C-O | C#C[CH]C(=O)OCC(C)C + hydroxyl radical, [OH] | 79.4 |
| C-C | C#CC(O)C(=O)OC[CH]C + methyl radical, [CH3] | 89.2 |
| C-C | C#CC(O)C(=O)O[CH2] + isopropyl radical, C[CH]C | 90.0 |
| C-H | C#CC(O)C(=O)OC[C](C)C + hydrogen atom, [H] | 96.9 |
| C-H | C#CC(O)C(=O)O[CH]C(C)C + hydrogen atom, [H] | 99.4 |
| C-H | C#CC(O)C(=O)OCC([CH2])C + hydrogen atom, [H] | 102.1 |
| C-O | C#CC(O)[C]=O + CC(C)C[O] | 102.2 |
| C-C | [C]#C + CC(C)COC(=O)[CH]O | 106.1 |
| O-H | C#CC([O])C(=O)OCC(C)C + hydrogen atom, [H] | 111.9 |
| C-H | [C]#CC(O)C(=O)OCC(C)C + hydrogen atom, [H] | 133.3 |

### C#CC(O)C(=O)OCC(N)=O

| bond | radicals formed | bond dissociation enthalpy (kcal/mol) |
| --- | --- | --- |
| C-H | C#C[C](O)C(=O)OCC(N)=O + hydrogen atom, [H] | 75.0 |
| C-C | C#C[CH]O + NC(=O)CO[C]=O | 76.2 |
| C-O | C#C[CH]C(=O)OCC(N)=O + hydroxyl radical, [OH] | 77.8 |
| C-C | C#CC(O)C(=O)O[CH2] + N[C]=O | 86.5 |
| C-H | C#CC(O)C(=O)O[CH]C(N)=O + hydrogen atom, [H] | 94.1 |
| C-O | C#CC(O)[C]=O + NC(=O)C[O] | 99.3 |
| C-N | C#CC(O)C(=O)OC[C]=O + amino radical, [NH2] | 100.8 |
| C-C | [C]#C + NC(=O)COC(=O)[CH]O | 105.5 |
| O-H | C#CC([O])C(=O)OCC(N)=O + hydrogen atom, [H] | 111.0 |
| N-H | C#CC(O)C(=O)OCC([NH])=O + hydrogen atom, [H] | 115.7 |
| C-H | [C]#CC(O)C(=O)OCC(N)=O + hydrogen atom, [H] | 132.6 |

### C#CC(O)C(=O)OCC=C

| bond | radicals formed | bond dissociation enthalpy (kcal/mol) |
| --- | --- | --- |
| C-H | C#C[C](O)C(=O)OCC=C + hydrogen atom, [H] | 75.6 |
| C-C | C#C[CH]O + C=CCO[C]=O | 75.7 |
| C-O | C#C[CH]C(=O)OCC=C + hydroxyl radical, [OH] | 78.8 |
| C-H | C#CC(O)C(=O)O[CH]C=C + hydrogen atom, [H] | 84.1 |
| C-C | C#CC(O)C(=O)O[CH2] + vinyl radical, [CH]=C | 100.3 |
| C-O | C#CC(O)[C]=O + C=CC[O] | 101.7 |
| C-C | [C]#C + C=CCOC(=O)[CH]O | 105.5 |
| C-H | C#CC(O)C(=O)OC[C]=C + hydrogen atom, [H] | 109.9 |
| O-H | C#CC([O])C(=O)OCC=C + hydrogen atom, [H] | 111.4 |
| C-H | [CH]=CCOC(=O)C(O)C#C + hydrogen atom, [H] | 111.8 |
| C-H | [C]#CC(O)C(=O)OCC=C + hydrogen atom, [H] | 133.4 |

### C#CC(O)C(=O)OCCC

| bond | radicals formed | bond dissociation enthalpy (kcal/mol) |
| --- | --- | --- |
| C-C | C#C[CH]O + CCCO[C]=O | 76.0 |
| C-H | C#C[C](O)C(=O)OCCC + hydrogen atom, [H] | 78.7 |
| C-O | C#C[CH]C(=O)OCCC + hydroxyl radical, [OH] | 79.3 |
| C-C | C#CC(O)C(=O)O[CH2] + ethyl radical, [CH2]C | 90.7 |
| C-C | C#CC(O)C(=O)OC[CH2] + methyl radical, [CH3] | 91.2 |
| C-H | C#CC(O)C(=O)O[CH]CC + hydrogen atom, [H] | 99.1 |
| C-H | C#CC(O)C(=O)OC[CH]C + hydrogen atom, [H] | 99.3 |
| C-H | C#CC(O)C(=O)OCC[CH2] + hydrogen atom, [H] | 102.0 |
| C-O | C#CC(O)[C]=O + CCC[O] | 102.2 |
| C-C | [C]#C + CCCOC(=O)[CH]O | 105.9 |
| O-H | C#CC([O])C(=O)OCCC + hydrogen atom, [H] | 111.7 |
| C-H | [C]#CC(O)C(=O)OCCC + hydrogen atom, [H] | 133.4 |

### C#CC(O)C(=O)OCCN

| bond | radicals formed | bond dissociation enthalpy (kcal/mol) |
| --- | --- | --- |
| C-C | C#C[CH]O + NCCO[C]=O | 75.9 |
| C-H | C#C[C](O)C(=O)OCCN + hydrogen atom, [H] | 79.1 |
| C-O | C#C[CH]C(=O)OCCN + hydroxyl radical, [OH] | 79.6 |
| C-C | C#CC(O)C(=O)O[CH2] + [CH2]N | 84.2 |
| C-N | C#CC(O)C(=O)OC[CH2] + amino radical, [NH2] | 87.4 |
| C-H | C#CC(O)C(=O)OC[CH]N + hydrogen atom, [H] | 91.5 |
| C-H | C#CC(O)C(=O)O[CH]CN + hydrogen atom, [H] | 99.1 |
| N-H | C#CC(O)C(=O)OCC[NH] + hydrogen atom, [H] | 101.3 |
| C-O | C#CC(O)[C]=O + NCC[O] | 101.9 |
| C-C | [C]#C + NCCOC(=O)[CH]O | 105.9 |
| O-H | C#CC([O])C(=O)OCCN + hydrogen atom, [H] | 111.4 |
| C-H | [C]#CC(O)C(=O)OCCN + hydrogen atom, [H] | 133.3 |

### C#CC(O)C(=O)OCCc1ccccc1

| bond | radicals formed | bond dissociation enthalpy (kcal/mol) |
| --- | --- | --- |
| C-C | C#C[CH]O + O=[C]OCCc1ccccc1 | 76.0 |
| C-H | C#C[C](O)C(=O)OCCc1ccccc1 + hydrogen atom, [H] | 78.0 |
| C-O | C#C[CH]C(=O)OCCc1ccccc1 + hydroxyl radical, [OH] | 78.9 |
| C-C | C#CC(O)C(=O)O[CH2] + benzyl radical, [CH2]c1ccccc1 | 79.1 |
| C-H | C#CC(O)C(=O)OC[CH]c1ccccc1 + hydrogen atom, [H] | 88.8 |
| C-H | C#CC(O)C(=O)O[CH]Cc1ccccc1 + hydrogen atom, [H] | 99.6 |
| C-O | C#CC(O)[C]=O + [O]CCc1ccccc1 | 102.1 |
| C-C | C#CC(O)C(=O)OC[CH2] + phenyl radical, [c]1ccccc1 | 104.2 |
| C-C | [C]#C + O=C([CH]O)OCCc1ccccc1 | 105.6 |
| O-H | C#CC([O])C(=O)OCCc1ccccc1 + hydrogen atom, [H] | 111.5 |
| C-H | C#CC(O)C(=O)OCCc1[c]cccc1 + hydrogen atom, [H] | 112.4 |
| C-H | C#CC(O)C(=O)OCCc1c[c]ccc1 + hydrogen atom, [H] | 112.7 |
| C-H | C#CC(O)C(=O)OCCc1cc[c]cc1 + hydrogen atom, [H] | 113.0 |
| C-H | [C]#CC(O)C(=O)OCCc1ccccc1 + hydrogen atom, [H] | 133.3 |